Computed isomers of C4H7F (isolated molecules, 298.15 K, ±1 kJ/mol)

isomer: relative enthalpy (kJ/mol)
C=C[C@H](C)F: 0.0
C=C(C)CF: 4.3
C/C=C/CF: 7.9
CC/C=C\F: 8.1
C=CCCF: 14.6
FCC1CC1 (fluoromethylcyclopropane): 38.6